## Reaction enthalpies from bond strengths, computed (gas phase, 298.15 K, bond dissociation enthalpies in kcal/mol, ±0.6 kcal/mol)

C=CC1CCN(C(=O)O)C(=O)C1 + methane, C -> propene, C=CC + O=C(O)N1CCCCC1=O
Broken: C-C in C=CC1CCN(C(=O)O)C(=O)C1 98.6, C-H in methane, C 104.7
Formed: C-C in propene, C=CC 101.1, C-H in O=C(O)N1CCCCC1=O 98.1
ΔH = 203.3 - 199.2 = 4.1 kcal/mol